Relaxed molecules: calculated positions (Å); atoms in no particular order

atom	x (Å)	y (Å)	z (Å)
C1	1.242	0.285	0.706
H2	-0.727	-0.582	0.847
C3	-0.476	0.197	-1.085
C4	-0.057	-0.066	0.168
C5	-0.668	-1.955	4.734
H6	-0.417	2.766	-3.801
H7	-0.860	3.040	-2.114
H8	2.615	0.295	2.295
H9	0.845	-1.072	-3.519
H10	-0.102	-2.134	5.646
H11	-0.788	-0.452	-3.840
C12	0.261	-0.176	-3.723
C13	-0.755	2.279	-2.887
C14	1.628	-0.003	1.967
H15	-1.480	-0.122	-1.360
H16	0.617	0.258	-4.658
H17	1.933	0.805	0.057
C18	0.148	-1.259	3.746
C19	0.818	-0.682	2.920
H20	-1.005	-2.915	4.348
H21	-1.547	-1.366	4.991
P22	0.499	1.040	-2.365
H23	-1.728	1.819	-3.069

SMILES: CC#C/C=C\C=C/P(C)C

---

atom	x (Å)	y (Å)	z (Å)
C1	-0.148	0.629	-0.613
H2	-0.625	1.602	-0.502
C3	-0.413	-0.218	0.631
H4	-0.464	-2.077	-0.208
H5	0.110	0.235	1.473
H6	1.840	-0.156	-0.906
H7	0.095	-2.074	1.319
H8	-0.600	0.136	-1.478
H9	1.500	1.339	-1.808
N10	-2.993	-0.218	1.167
C11	-1.857	-0.197	0.945
C12	1.332	0.801	-0.881
N13	0.112	-1.563	0.447
Cl14	2.110	1.762	0.413

SMILES: N#C[C@@H](N)CCCl

---

atom	x (Å)	y (Å)	z (Å)
H1	-1.773	4.409	-0.358
C2	1.025	-3.086	0.324
C3	-1.260	3.684	0.260
C4	-2.572	-0.681	0.670
C5	1.282	0.490	0.048
C6	-0.882	1.170	0.668
H7	1.590	1.352	0.625
O8	0.044	3.315	-0.195
H9	0.729	-2.216	0.907
C10	-2.228	0.576	0.940
C11	1.728	-1.423	-1.505
C12	2.021	-2.704	-0.740
H13	-1.325	2.101	-1.272
H14	0.661	-1.367	-1.724
C15	2.131	-0.235	-0.679
C16	-1.004	2.346	-0.265
H17	-0.441	1.536	1.604
H18	-1.344	3.825	1.330
O19	3.007	-3.366	-0.972
H20	-2.946	1.258	1.381
H21	2.293	-1.453	-2.433
H22	3.175	0.036	-0.643
H23	0.127	-3.468	-0.166
O24	-0.046	0.169	0.111
H25	-3.566	-1.039	0.891
H26	1.441	-3.859	0.964
H27	-1.866	-1.370	0.231

SMILES: C=C[C@@H](O/C=C\CC(C)=O)[C@H]1CO1

---

atom	x (Å)	y (Å)	z (Å)
C1	0.468	0.898	-0.609
H2	-0.763	0.105	-2.142
H3	0.614	-0.915	-1.726
H4	-0.018	-2.924	-0.536
H5	-1.518	-2.919	0.544
O6	-0.513	1.763	0.011
C7	-1.056	-1.095	-0.407
C8	0.153	1.664	1.289
C9	1.171	0.662	0.736
H10	0.566	2.625	1.596
C11	-0.175	-0.286	-1.306
C12	-0.853	-2.379	-0.115
H13	-0.521	1.292	2.061
H14	1.070	1.461	-1.325
H15	-1.899	-0.572	0.029
H16	2.211	0.969	0.781
H17	1.061	-0.349	1.119

SMILES: C=CC[C@@H]1CCO1